# Calculated bond dissociation enthalpies (isolated molecules, 298.15 K, machine-learned potential, ±0.5 kcal/mol)

## CC#CC(=O)C(=O)CC

| bond | radicals formed | bond dissociation enthalpy (kcal/mol) |
| --- | --- | --- |
| C-C | methyl radical ([CH3]) + [C]#CC(=O)C(=O)CC | 127.3 |
| C-C | [C]#CC + CCC(=O)[C]=O | 114.6 |
| C-H | [CH2]CC(=O)C(=O)C#CC + hydrogen atom ([H]) | 101.7 |
| C-H | [CH2]C#CC(=O)C(=O)CC + hydrogen atom ([H]) | 90.0 |
| C-H | CC#CC(=O)C(=O)[CH]C + hydrogen atom ([H]) | 89.6 |
| C-C | CC#CC(=O)[C]=O + ethyl radical ([CH2]C) | 83.7 |
| C-C | [CH2]C(=O)C(=O)C#CC + methyl radical ([CH3]) | 83.5 |
| C-C | CC#C[C]=O + CC[C]=O | 71.4 |

## NCC(=O)NCC1CO1

| bond | radicals formed | bond dissociation enthalpy (kcal/mol) |
| --- | --- | --- |
| N-H | NCC(=O)[N]CC1CO1 + hydrogen atom ([H]) | 110.2 |
| C-H | NCC(=O)NCC1[CH]O1 + hydrogen atom ([H]) | 104.2 |
| C-H | NCC(=O)NC[C]1CO1 + hydrogen atom ([H]) | 103.3 |
| N-H | [NH]CC(=O)NCC1CO1 + hydrogen atom ([H]) | 99.8 |
| C-N | NC[C]=O + [NH]CC1CO1 | 98.5 |
| C-N | [NH]C(=O)CN + [CH2]C1CO1 | 95.8 |
| C-H | NCC(=O)N[CH]C1CO1 + hydrogen atom ([H]) | 92.1 |
| C-C | [CH2]NC(=O)CN + [CH]1CO1 | 89.8 |
| C-N | amino radical ([NH2]) + [CH2]C(=O)NCC1CO1 | 83.9 |
| C-H | N[CH]C(=O)NCC1CO1 + hydrogen atom ([H]) | 83.5 |
| C-C | [CH2]N + O=[C]NCC1CO1 | 82.6 |

## C1CCOCNC1

| bond | radicals formed | bond dissociation enthalpy (kcal/mol) |
| --- | --- | --- |
| C-H | [CH]1CCOCNC1 + hydrogen atom ([H]) | 97.0 |
| C-H | [CH]1CCNCOC1 + hydrogen atom ([H]) | 97.0 |
| N-H | C1CCOC[N]C1 + hydrogen atom ([H]) | 95.3 |
| C-H | [CH]1NCCCCO1 + hydrogen atom ([H]) | 94.1 |
| C-H | [CH]1CCCNCO1 + hydrogen atom ([H]) | 93.9 |
| C-H | [CH]1CCCOCN1 + hydrogen atom ([H]) | 91.2 |

## N#CCN=CCO

| bond | radicals formed | bond dissociation enthalpy (kcal/mol) |
| --- | --- | --- |
| O-H | N#CCN=CC[O] + hydrogen atom ([H]) | 108.3 |
| C-C | [C]#N + [CH2]N=CCO | 105.5 |
| C-H | N#CCN=[C]CO + hydrogen atom ([H]) | 99.7 |
| C-C | [CH]=NCC#N + [CH2]O | 89.8 |
| C-O | [CH2]C=NCC#N + hydroxyl radical ([OH]) | 84.5 |
| C-H | N#C[CH]N=CCO + hydrogen atom ([H]) | 83.7 |
| C-H | N#CCN=C[CH]O + hydrogen atom ([H]) | 78.4 |
| C-N | [CH2]C#N + [N]=CCO | 67.5 |

## C=CCC(N)COC

| bond | radicals formed | bond dissociation enthalpy (kcal/mol) |
| --- | --- | --- |
| C-H | [CH]=CCC(N)COC + hydrogen atom ([H]) | 110.8 |
| C-H | C=[C]CC(N)COC + hydrogen atom ([H]) | 107.5 |
| C-C | vinyl radical ([CH]=C) + [CH2]C(N)COC | 100.7 |
| N-H | C=CCC([NH])COC + hydrogen atom ([H]) | 100.5 |
| C-H | C=CCC(N)[CH]OC + hydrogen atom ([H]) | 96.3 |
| C-H | [CH2]OCC(N)CC=C + hydrogen atom ([H]) | 96.3 |
| C-H | C=CC[C](N)COC + hydrogen atom ([H]) | 91.6 |
| C-N | C=CC[CH]COC + amino radical ([NH2]) | 88.1 |
| C-O | [CH2]C(N)CC=C + methoxy radical (C[O]) | 87.4 |
| C-H | C=C[CH]C(N)COC + hydrogen atom ([H]) | 86.8 |
| C-O | C=CCC(N)C[O] + methyl radical ([CH3]) | 83.1 |
| C-C | C=CC[CH]N + [CH2]OC | 80.0 |
| C-C | allyl radical ([CH2]C=C) + COC[CH]N | 68.4 |

## Sc1ncsn1

| bond | radicals formed | bond dissociation enthalpy (kcal/mol) |
| --- | --- | --- |
| C-H | Sc1n[c]sn1 + hydrogen atom ([H]) | 113.1 |
| C-S | sulfanyl radical ([SH]) + [c]1ncsn1 | 90.1 |
| S-H | [S]c1ncsn1 + hydrogen atom ([H]) | 87.3 |

## CCC(=O)N(C)CF

| bond | radicals formed | bond dissociation enthalpy (kcal/mol) |
| --- | --- | --- |
| C-F | [CH2]N(C)C(=O)CC + fluorine atom ([F]) | 108.5 |
| C-H | [CH2]CC(=O)N(C)CF + hydrogen atom ([H]) | 101.9 |
| C-H | CCC(=O)N(C)[CH]F + hydrogen atom ([H]) | 98.5 |
| C-N | CCC(=O)[N]C + [CH2]F | 95.7 |
| C-H | [CH2]N(CF)C(=O)CC + hydrogen atom ([H]) | 95.4 |
| C-H | C[CH]C(=O)N(C)CF + hydrogen atom ([H]) | 94.3 |
| C-N | CC[C]=O + C[N]CF | 91.8 |
| C-N | CCC(=O)[N]CF + methyl radical ([CH3]) | 91.6 |
| C-C | methyl radical ([CH3]) + [CH2]C(=O)N(C)CF | 87.0 |
| C-C | ethyl radical ([CH2]C) + CN([C]=O)CF | 86.1 |

## CC(CC=O)C(F)F

| bond | radicals formed | bond dissociation enthalpy (kcal/mol) |
| --- | --- | --- |
| C-F | CC([CH]F)CC=O + fluorine atom ([F]) | 121.8 |
| C-H | [CH2]C(CC=O)C(F)F + hydrogen atom ([H]) | 102.5 |
| C-H | CC(CC=O)[C](F)F + hydrogen atom ([H]) | 101.8 |
| C-H | C[C](CC=O)C(F)F + hydrogen atom ([H]) | 99.0 |
| C-C | C[CH]CC=O + F[CH]F | 94.8 |
| C-H | CC([CH]C=O)C(F)F + hydrogen atom ([H]) | 92.1 |
| C-C | methyl radical ([CH3]) + O=CC[CH]C(F)F | 90.9 |
| C-H | CC(C[C]=O)C(F)F + hydrogen atom ([H]) | 89.8 |
| C-C | [CH2]C(C)C(F)F + formyl radical ([CH]=O) | 84.1 |
| C-C | C[CH]C(F)F + [CH2]C=O | 83.4 |